**Enthalpies of isomers, calculated (isolated molecules, 298.15 K)**

**C14H20O3Si (±1.2 kJ/mol)**

isomer: enthalpy above the lowest of these (kJ/mol)
COc1ccc(CC(=O)/C=C(\O)[Si](C)(C)C)cc1: 0.0
COc1ccc(CC(=O)/C=C(/O)[Si](C)(C)C)cc1: 31.8

**C4H5FN2 (±0.7 kJ/mol)**

N#CC/C=N/CF: 0.0
N#CC/C=N\CF: 16.0

**C11H20O (±0.9 kJ/mol)**

CC(=O)[C@H]1C[C@@H](C)[C@@H]1C(C)(C)C: 0.0
CC(=O)[C@H]1C[C@H](C)[C@H]1C(C)(C)C: 15.7
CC(=O)[C@H]1C[C@H](C)[C@@H]1C(C)(C)C: 15.8
CC(=O)[C@H]1C[C@@H](C)[C@H]1C(C)(C)C: 32.3

**C12H13FO (±3 kJ/mol)**

Cc1ccc([C@H]2CC[C@@H](F)C2=O)cc1: 0.0
CC(=O)C/C=C(/C)c1ccc(F)cc1: 34.4
CC(=O)C/C=C/c1cccc(CF)c1: 49.4
C=C(CO/C=C/CF)c1ccccc1: 151.3
C=CO[C@H](/C=C/CF)c1ccccc1: 156.8